One bond to hydrogen stretched or pressed: computed positions (Å) and forces (eV/Å, ±0.009); atoms in the order of the SMILES, hydrogens last

molecule	bond	relaxed length (Å)	length (Å)	force on H, away from its neighbour (eV/Å)	energy above the relaxed shape (eV)
CNC(=O)[C@@H](N)O	C1–H8	1.089	1.308	-3.869	0.519
CN(/C=C/CCl)CP(C)C	C9–H21	1.089	0.958	6.433	0.371
C=C(C)C[C@@H](Cl)c1ccc(N)cc1	C5–H21	1.087	1.000	3.722	0.148
CC#C[C@@H](O)[C@@H](O)CC(=O)O	O7–H18	0.964	0.849	8.735	0.439

CNC(=O)[C@@H](N)O

{"atoms": ["C", "N", "C", "O", "C", "N", "O", "H", "H", "H", "H", "H", "H", "H", "H"],
 "positions": [[1.793, -1.327, -0.856], [0.785, -0.718, -0.017], [-0.255, -0.057, -0.543], [-0.461, 0.071, -1.742], [-1.251, 0.517, 0.469], [-0.569, 0.988, 1.646], [-2.006, 1.51, -0.173], [2.63, -0.44, -1.328], [1.309, -1.818, -1.696], [2.342, -2.063, -0.275], [0.913, -0.629, 0.976], [-1.903, -0.304, 0.783], [-1.241, 1.202, 2.369], [-0.086, 1.851, 1.427], [-1.86, 1.365, -1.12]],
 "forces": [[1.965, 2.376, -1.039], [0.267, -0.115, -0.17], [-0.075, 0.047, -0.083], [0.016, -0.006, 0.036], [0.013, 0.008, 0.028], [0.004, -0.026, -0.014], [-0.008, 0.005, 0.014], [-2.451, -2.666, 1.363], [0.123, 0.188, -0.086], [0.127, 0.158, -0.04], [0.031, 0.017, 0.008], [-0.003, -0.004, 0.003], [-0.011, 0.003, 0.01], [0.007, 0.017, -0.005], [-0.002, 0.003, -0.024]]}

CN(/C=C/CCl)CP(C)C

{"atoms": ["C", "N", "C", "C", "C", "Cl", "C", "P", "C", "C", "H", "H", "H", "H", "H", "H", "H", "H", "H", "H", "H", "H", "H", "H", "H"],
 "positions": [[-0.544, 1.314, -1.873], [0.426, 0.857, -0.904], [0.897, -0.426, -1.028], [0.643, -1.295, -2.023], [1.288, -2.625, -2.038], [0.113, -3.945, -1.609], [0.313, 1.402, 0.435], [-1.253, 0.942, 1.34], [-0.85, -0.797, 1.77], [-0.829, 1.756, 2.932], [-0.753, 2.367, -1.694], [-1.487, 0.758, -1.817], [-0.133, 1.203, -2.875], [1.571, -0.72, -0.23], [-0.062, -1.068, -2.81], [1.665, -2.908, -3.015], [2.089, -2.696, -1.308], [0.346, 2.492, 0.374], [1.18, 1.078, 1.016], [-0.895, -1.421, 0.878], [-1.504, -1.123, 2.39], [0.141, -0.888, 2.221], [0.171, 1.486, 3.276], [-0.887, 2.839, 2.818], [-1.553, 1.462, 3.691]],
 "forces": [[-0.023, 0.003, 0.016], [-0.009, 0.011, 0.01], [0.028, -0.031, -0.011], [0.013, 0.005, 0.036], [0.011, 0.003, 0.005], [0.0, -0.002, 0.004], [-0.022, 0.019, -0.015], [0.059, 0.001, -0.059], [4.223, 2.054, -3.983], [-0.017, 0.029, 0.001], [0.003, -0.007, -0.002], [0.011, 0.007, -0.003], [0.008, 0.001, -0.012], [-0.015, 0.005, -0.009], [-0.014, 0.005, -0.015], [0.002, 0.001, -0.011], [-0.013, -0.002, -0.003], [0.004, 0.012, -0.005], [0.002, -0.011, 0.009], [0.081, 0.051, -0.054], [-4.397, -2.166, 4.167], [0.049, 0.037, -0.077], [0.011, -0.006, 0.004], [0.003, -0.024, 0.008], [0.004, 0.004, -0.001]]}

C=C(C)C[C@@H](Cl)c1ccc(N)cc1

{"atoms": ["C", "C", "C", "C", "C", "Cl", "C", "C", "C", "C", "N", "C", "C", "H", "H", "H", "H", "H", "H", "H", "H", "H", "H", "H", "H", "H", "H"],
 "positions": [[0.226, -2.464, 1.037], [-0.547, -2.236, -0.026], [-0.21, -2.772, -1.386], [-1.81, -1.425, 0.088], [-1.742, -0.123, -0.71], [-3.349, 0.697, -0.573], [-0.64, 0.792, -0.27], [0.371, 1.144, -1.157], [1.438, 1.938, -0.755], [1.513, 2.403, 0.557], [2.551, 3.243, 0.961], [0.488, 2.065, 1.448], [-0.568, 1.27, 1.039], [1.129, -3.053, 0.957], [-0.025, -2.061, 2.009], [-1.046, -3.342, -1.795], [0.664, -3.419, -1.346], [0.002, -1.963, -2.087], [-2.009, -1.186, 1.133], [-2.659, -2.004, -0.284], [-1.643, -0.317, -1.686], [0.331, 0.792, -2.18], [2.214, 2.202, -1.462], [2.747, 3.214, 1.948], [3.393, 3.152, 0.418], [0.523, 2.436, 2.464], [-1.353, 1.028, 1.742]],
 "forces": [[-0.002, 0.013, 0.019], [-0.015, 0.007, 0.016], [-0.004, -0.006, 0.015], [-0.025, 0.003, 0.08], [-0.297, 0.695, 3.502], [-0.014, 0.01, 0.009], [-0.03, -0.003, 0.091], [-0.002, -0.009, -0.016], [0.011, 0.011, 0.019], [-0.007, -0.028, -0.041], [0.028, 0.013, 0.01], [-0.017, 0.004, 0.041], [0.036, 0.01, -0.031], [0.003, -0.004, 0.003], [0.005, -0.014, -0.026], [0.003, 0.0, -0.005], [0.002, 0.0, -0.006], [0.0, 0.016, -0.014], [0.009, -0.016, -0.017], [0.009, 0.007, -0.002], [0.335, -0.713, -3.638], [0.003, 0.001, -0.001], [-0.002, -0.003, 0.0], [-0.006, 0.007, -0.017], [-0.016, 0.001, 0.01], [0.003, -0.004, -0.008], [-0.009, -0.001, 0.006]]}

CC#C[C@@H](O)[C@@H](O)CC(=O)O

{"atoms": ["C", "C", "C", "C", "O", "C", "O", "C", "C", "O", "O", "H", "H", "H", "H", "H", "H", "H", "H", "H", "H"],
 "positions": [[-0.645, 3.779, -0.214], [-0.853, 2.391, 0.186], [-1.048, 1.248, 0.513], [-1.243, -0.141, 0.925], [-2.269, -0.724, 0.139], [0.045, -0.954, 0.799], [-0.312, -2.255, 1.231], [0.568, -0.96, -0.629], [1.769, -1.841, -0.786], [2.145, -2.667, 0.014], [2.407, -1.634, -1.947], [-1.319, 4.045, -1.026], [-0.834, 4.452, 0.62], [0.377, 3.936, -0.555], [-1.526, -0.162, 1.981], [-2.284, -1.653, 0.394], [0.795, -0.519, 1.467], [0.379, -2.738, 1.132], [0.821, 0.048, -0.955], [-0.209, -1.327, -1.303], [3.142, -2.259, -1.974]],
 "forces": [[0.021, 0.018, 0.0], [0.006, 0.049, -0.019], [-0.012, -0.08, 0.024], [0.01, 0.039, -0.051], [0.024, -0.005, 0.021], [-0.12, 0.102, -0.001], [-6.873, 5.064, 0.905], [-0.006, -0.004, 0.015], [0.06, -0.095, 0.079], [-0.054, 0.078, -0.028], [0.003, 0.033, -0.06], [-0.006, -0.003, -0.001], [-0.003, 0.001, 0.001], [-0.011, -0.007, 0.003], [-0.006, -0.005, 0.025], [-0.013, 0.006, -0.005], [-0.002, -0.032, 0.003], [7.005, -5.142, -0.919], [-0.011, -0.014, 0.016], [-0.006, 0.002, -0.011], [-0.001, -0.007, 0.006]]}